Calculated positions (Å), molecules relaxed and distorted. Atoms in the order of the SMILES, hydrogens last

CC[C@](O)(C#N)[C@@H]1CO1

7.015 eV higher:
atom x y z
C1 -1.128 -1.871 -0.057
C2 0.045 -1.180 -0.266
C3 -0.185 0.384 -0.149
O4 -0.989 0.683 1.119
C5 -1.237 0.787 -1.231
N6 -1.881 1.070 -1.992
C7 0.903 1.016 -0.296
C8 1.890 1.127 0.958
O9 1.083 2.079 0.435
H10 -2.021 -1.741 -0.893
H11 -0.867 -3.051 -0.045
H12 -1.625 -1.889 0.713
H13 0.672 -1.604 0.692
H14 0.468 -1.335 -1.300
H15 -0.854 1.627 1.295
H16 1.594 1.063 -1.355
H17 1.493 0.890 1.895
H18 3.064 1.579 0.632

Relaxed:
atom x y z
C1 -1.277 -2.009 -0.075
C2 -0.012 -1.178 -0.218
C3 -0.272 0.324 -0.139
O4 -0.864 0.610 1.103
C5 -1.181 0.733 -1.243
N6 -1.868 1.043 -2.119
C7 1.027 1.099 -0.296
C8 1.871 1.344 0.867
O9 1.024 2.377 0.331
H10 -1.984 -1.788 -0.875
H11 -1.037 -3.070 -0.120
H12 -1.764 -1.805 0.876
H13 0.692 -1.410 0.581
H14 0.481 -1.388 -1.168
H15 -0.792 1.564 1.229
H16 1.468 1.077 -1.285
H17 1.559 0.963 1.829
H18 2.928 1.514 0.724

CC#C[C@H]1C=C(C(C)C)C1

Relaxed:
atom x y z
C1 3.850 -2.395 -1.485
C2 2.535 -1.760 -1.499
C3 1.447 -1.236 -1.515
C4 0.134 -0.605 -1.512
C5 -0.854 -1.072 -0.454
C6 -0.957 0.128 0.133
C7 -1.730 0.680 1.281
C8 -0.784 1.192 2.366
C9 -2.662 1.797 0.812
C10 0.036 0.794 -0.804
H11 3.817 -3.339 -0.944
H12 4.584 -1.755 -1.000
H13 4.193 -2.596 -2.498
H14 -0.277 -0.590 -2.522
H15 -1.297 -2.040 -0.268
H16 -2.335 -0.132 1.695
H17 -0.157 1.994 1.975
H18 -0.131 0.398 2.726
H19 -1.346 1.587 3.211
H20 -2.085 2.618 0.385
H21 -3.238 2.192 1.648
H22 -3.356 1.438 0.052
H23 -0.356 1.594 -1.435
H24 0.971 1.112 -0.348

8.329 eV higher:
atom x y z
C1 3.986 -2.445 -1.466
C2 2.570 -1.871 -1.379
C3 1.509 -1.135 -1.385
C4 0.147 -0.516 -1.353
C5 -0.849 -0.985 -0.510
C6 -0.976 0.023 0.045
C7 -1.653 0.506 1.408
C8 -0.716 1.197 2.460
C9 -2.543 1.790 0.884
C10 -0.017 0.721 -1.009
H11 3.863 -3.344 -1.185
H12 4.453 -1.796 -1.051
H13 4.144 -2.575 -2.464
H14 -0.127 -0.602 -2.440
H15 -1.315 -1.965 -0.188
H16 -2.451 -0.265 1.747
H17 -0.224 2.108 1.922
H18 -0.159 0.455 2.775
H19 -1.394 1.584 3.253
H20 -2.077 2.593 0.499
H21 -3.285 2.015 1.692
H22 -3.349 1.422 0.351
H23 -0.332 1.622 -1.538
H24 1.018 1.160 -0.224

C=C[C@H](CC(=O)O)O/C=C/CC#N

Relaxed:
atom x y z
C1 -2.230 1.416 -0.237
C2 -1.130 1.368 0.510
C3 -0.438 0.096 0.892
C4 -0.577 -0.192 2.373
C5 -0.018 -1.547 2.722
O6 0.035 -2.490 1.979
O7 0.390 -1.600 4.004
O8 0.972 0.200 0.673
C9 1.420 0.078 -0.596
C10 0.714 -0.129 -1.709
C11 1.405 -0.275 -3.034
C12 0.961 0.736 -4.000
N13 0.593 1.530 -4.755
H14 -2.717 2.351 -0.466
H15 -2.673 0.513 -0.640
H16 -0.687 2.277 0.902
H17 -0.830 -0.751 0.324
H18 -0.079 0.575 2.963
H19 -1.633 -0.191 2.650
H20 0.695 -2.503 4.155
H21 2.499 0.162 -0.622
H22 -0.363 -0.185 -1.704
H23 1.208 -1.255 -3.472
H24 2.484 -0.186 -2.916

0.346 eV higher:
atom x y z
C1 -2.246 1.423 -0.234
C2 -1.111 1.394 0.525
C3 -0.425 0.111 0.922
C4 -0.583 -0.201 2.380
C5 -0.026 -1.557 2.692
O6 0.037 -2.507 1.961
O7 0.388 -1.567 4.031
O8 0.964 0.215 0.695
C9 1.423 0.082 -0.588
C10 0.714 -0.118 -1.684
C11 1.364 -0.293 -2.990
C12 0.992 0.747 -3.989
N13 0.584 1.528 -4.765
H14 -2.723 2.354 -0.483
H15 -2.672 0.532 -0.631
H16 -0.683 2.287 0.886
H17 -0.808 -0.747 0.320
H18 -0.074 0.561 2.916
H19 -1.614 -0.199 2.669
H20 0.702 -2.501 4.175
H21 2.499 0.174 -0.627
H22 -0.365 -0.222 -1.706
H23 1.199 -1.277 -3.485
H24 2.491 -0.157 -2.916

CC(=O)CC(=O)CN(C)C

0.749 eV higher:
atom x y z
C1 1.640 -0.086 -2.108
C2 1.042 -1.016 -1.211
O3 0.287 -1.893 -1.548
C4 1.543 -1.018 0.290
C5 0.433 -1.346 1.257
O6 0.587 -2.094 2.212
C7 -0.881 -0.748 0.905
N8 -0.779 0.597 0.266
C9 -1.974 0.817 -0.502
C10 -0.484 1.585 1.309
H11 1.381 0.975 -1.776
H12 1.313 -0.131 -3.085
H13 2.767 -0.098 -2.009
H14 2.021 -0.056 0.542
H15 2.292 -1.789 0.392
H16 -1.442 -0.680 1.892
H17 -1.396 -1.460 0.289
H18 -2.795 0.803 0.202
H19 -2.154 0.014 -1.185
H20 -1.932 1.793 -0.947
H21 -0.381 2.486 0.792
H22 0.388 1.321 1.902
H23 -1.284 1.640 1.952

Relaxed:
atom x y z
C1 1.667 -0.003 -2.085
C2 1.073 -1.025 -1.157
O3 0.283 -1.865 -1.534
C4 1.549 -1.005 0.282
C5 0.451 -1.346 1.272
O6 0.653 -2.045 2.237
C7 -0.917 -0.760 0.980
N8 -0.812 0.522 0.310
C9 -2.017 0.829 -0.443
C10 -0.514 1.576 1.264
H11 1.375 0.990 -1.743
H12 1.316 -0.170 -3.098
H13 2.756 -0.058 -2.050
H14 1.952 -0.022 0.531
H15 2.349 -1.736 0.405
H16 -1.489 -0.720 1.915
H17 -1.406 -1.469 0.309
H18 -2.907 0.892 0.198
H19 -2.180 0.058 -1.194
H20 -1.893 1.786 -0.949
H21 -0.356 2.516 0.738
H22 0.393 1.334 1.818
H23 -1.326 1.717 1.993